Computed bond strengths of C#Cc1cncc(Br)c1 (isolated molecules, 298.15 K, machine-learned potential, ±2 kJ/mol)

bond,radicals formed,bond dissociation enthalpy (kJ/mol)
C-C,[C]#C + Brc1c[c]cnc1,582.8
C-Br,C#Cc1c[c]cnc1 + bromine atom ([Br]),340.8
C-H,[C]#Cc1cncc(Br)c1 + hydrogen atom ([H]),553.0
C-H,C#Cc1[c]ncc(Br)c1 + hydrogen atom ([H]),456.2
C-H,C#Cc1cn[c]c(Br)c1 + hydrogen atom ([H]),455.8
C-H,C#Cc1[c]c(Br)cnc1 + hydrogen atom ([H]),480.2